## Geometry, calculated (gas phase, Å, at the energy minimum)

23
C8H10N2O2S
N 0.32 -3.03 -2.43
C 0.27 2.10 3.15
C 1.13 -0.89 -1.70
H 0.40 3.04 3.68
H 0.80 0.34 1.10
H -1.70 -3.36 -2.21
H 1.98 -0.23 -1.58
H -0.54 1.53 3.61
C -1.18 -1.40 -1.50
O 1.02 3.14 0.85
H 2.29 -2.48 -2.55
H 1.20 1.53 3.15
O -0.93 -0.87 2.14
H 0.31 1.59 -1.08
H -1.40 1.19 -0.87
C -0.15 -0.49 -1.31
H -2.20 -1.15 -1.22
S -0.17 2.52 1.47
C -0.16 0.79 0.83
N -1.29 0.07 1.46
C 1.31 -2.16 -2.24
C -0.38 0.85 -0.68
C -0.90 -2.64 -2.06

Structure: C[S@@](=O)[C@H](Cc1ccncc1)N=O